Reaction energies, calculated (gas phase, 298.15 K, ±0.02 eV)

reaction: heat of reaction (eV); Gibbs energy of reaction (eV)
- NC(=O)CC=NCBr + ClCl = NC(=O)CC=NC(Cl)Br + Cl: -1.140; -1.132
- NC(=O)CC=NCBr + C = CCC=NCBr + NC=O: 0.371; 0.252
- NC(=O)CC=NCBr + O = N + O=C(O)CC=NCBr: 0.106; 0.093
- NC(=O)CC=NCBr + [H][H] = NC(=O)CCNCBr: -1.207; -0.841